## Tautomers (computed, isolated molecules, 298.15 K, machine-learned potential, ±0.02 eV)

{"tautomer_a": "CC(C)(C)COC(=O)C[N+](=O)[O-]", "tautomer_b": "CC(C)(C)COC(O)=C=[N+]([O-])O", "delta_h_a_to_b_ev": 2.542, "delta_g_a_to_b_ev": 2.542}
{"tautomer_a": "CC(C)(C)COC(=O)C[N+](=O)[O-]", "tautomer_b": "CC(C)(C)COC(O)=C[N+](=O)[O-]", "delta_h_a_to_b_ev": 0.451, "delta_g_a_to_b_ev": 0.506}
{"tautomer_a": "CC(C)(C)COC(=O)C[N+](=O)[O-]", "tautomer_b": "CC(C)(C)COC(=O)C=[N+]([O-])O", "delta_h_a_to_b_ev": 0.251, "delta_g_a_to_b_ev": 0.303}
{"tautomer_a": "O=C(O)CCSCC(F)F", "tautomer_b": "OC(O)=CCSCC(F)F", "delta_h_a_to_b_ev": 0.991, "delta_g_a_to_b_ev": 1.003}
{"tautomer_a": "CN(C)c1c[nH]c(C#N)n1", "tautomer_b": "CN(C)c1cnc(C#N)[nH]1", "delta_h_a_to_b_ev": 0.112, "delta_g_a_to_b_ev": 0.112}
{"tautomer_a": "O=CCOCCc1ccccc1", "tautomer_b": "OC=COCCc1ccccc1", "delta_h_a_to_b_ev": 0.173, "delta_g_a_to_b_ev": 0.234}